# Computed geometry (isolated molecules, Å, at the energy minimum)

## C#C[C@H](O)C(=O)OCOC(C)=O, C7H8O5

Rotational constants (GHz): 1.541, 0.570, 0.484

20
C#C[C@H](O)C(=O)OCOC(C)=O
H 3.20 -2.24 0.85
C -1.78 1.86 0.37
H -0.48 -0.57 -2.49
C -1.08 1.60 1.63
C 0.31 -0.20 -1.85
O -2.20 -0.11 -0.93
H 0.01 1.19 3.58
O 0.70 -1.27 -1.03
H -1.44 2.81 -0.04
C 2.20 -2.31 0.45
C -0.49 1.37 2.66
H 1.47 -2.29 1.27
O 2.69 -0.26 -0.71
O -0.16 0.88 -1.05
O -3.17 1.92 0.53
H 1.16 0.20 -2.39
C -1.42 0.76 -0.61
C 1.94 -1.16 -0.47
H -3.51 1.05 0.30
H 2.06 -3.25 -0.08

## C#C[C@H](O)C(=O)OCSC, C6H8O3S

Rotational constants (GHz): 2.398, 0.596, 0.516

18
C#C[C@H](O)C(=O)OCSC
O -2.24 0.19 -1.78
H -2.78 3.86 0.71
C 1.45 0.09 1.19
H -0.60 1.37 -1.92
C -0.48 0.15 -0.17
S 2.79 -0.89 0.53
C -1.28 0.99 -1.16
O 0.65 0.75 0.19
O -0.86 -0.93 0.22
C 1.93 -2.41 0.07
C -2.35 3.05 0.18
H 1.90 0.89 1.77
H 2.71 -3.12 -0.19
H 1.36 -2.79 0.91
H 0.80 -0.52 1.82
H -2.42 -0.54 -1.17
H 1.28 -2.26 -0.78
C -1.87 2.13 -0.43